Geometry, computed (gas phase, Å, at the energy minimum)

COCC/C(O)=C\Oc1ccccc1, C11H14O3:

Rotational constants (GHz): 1.484, 0.289, 0.275

28
C11H14O3
C 0.533 -1.225 -1.608
H 0.500 -2.045 -2.329
H -1.036 2.473 3.305
C 1.850 -0.489 -1.774
H 4.314 -0.301 -2.617
H -0.312 0.447 2.092
H -4.561 2.674 0.885
H 1.921 -0.052 -2.776
C -1.657 2.077 2.514
H 2.080 -2.525 -0.294
C 0.350 -1.771 -0.227
H -0.784 -1.878 1.563
C 4.175 -0.791 -1.651
O 2.910 -1.417 -1.589
H -0.286 -0.545 -1.831
C -3.243 1.042 0.482
H 4.927 -1.565 -1.528
H 4.283 -0.048 -0.857
H 1.934 0.318 -1.039
C -3.634 2.188 1.156
O 1.273 -2.674 0.217
H -3.844 0.617 -0.309
C -2.047 0.415 0.826
C -0.678 -1.469 0.567
C -1.246 0.928 1.840
H -3.155 3.602 2.705
O -1.722 -0.697 0.096
C -2.845 2.711 2.179

Cc1cccc(C(=O)Oc2c(O)ccc(O)c2N(O)C(C)(C)C)c1, C18H21NO5:

Rotational constants (GHz): 0.382, 0.174, 0.149

45
C18H21NO5
H -1.981 3.571 1.168
C 1.784 0.954 -0.439
C 3.615 2.481 -0.396
H -0.807 0.557 3.008
H -2.261 -4.043 -3.014
H -1.872 2.807 2.752
O 0.513 4.375 -0.193
H -1.116 -5.420 1.399
H 0.767 -2.400 0.524
C -1.594 -3.682 -2.245
C -0.127 -1.988 -1.383
H -3.023 0.763 1.903
O 4.035 0.152 -0.655
C -0.501 -4.012 -0.104
H 0.561 -5.587 0.896
O 1.351 -0.364 -0.531
H -3.150 1.465 0.287
H -1.227 2.019 -1.872
H -2.374 -0.111 0.505
C 3.150 1.175 -0.493
H -1.843 -5.416 -1.010
N -0.510 1.606 -0.174
H -0.134 -0.291 1.610
H 0.092 -4.255 1.947
C 0.486 -0.650 -1.555
C -1.355 -4.455 -1.114
H -1.152 -1.824 -3.252
O 0.278 0.092 -2.475
H -0.351 4.074 -0.507
C -0.297 0.689 2.055
C 0.109 -2.769 -0.250
C -2.516 0.876 0.945
H 3.531 -0.665 -0.711
C -1.168 1.557 1.154
C 0.864 1.986 -0.242
H 0.669 1.155 2.247
C -1.364 2.930 1.795
O -1.266 2.487 -1.030
C -0.228 -4.864 1.104
C -0.980 -2.445 -2.385
H 4.679 2.660 -0.439
C 1.344 3.300 -0.238
C 2.716 3.531 -0.296
H 3.062 4.554 -0.272
H -0.412 3.425 1.974